Reaction enthalpies from bond strengths (calculated, gas phase, 298.15 K, bond dissociation enthalpies in kcal/mol, machine-learned potential, ±0.7 kcal/mol)

C#CCC(C=C)CC(C=C)c1ccc(C#N)cc1 + hydrogen fluoride, F -> C#CCC(C=C)CC(C=C)c1ccc(F)cc1 + hydrogen cyanide, C#N; broken C-C in C#CCC(C=C)CC(C=C)c1ccc(C#N)cc1 134.4, F-H in hydrogen fluoride, F 136.3; formed C-F in C#CCC(C=C)CC(C=C)c1ccc(F)cc1 126.0, C-H in hydrogen cyanide, C#N 126.3; ΔH 270.7 - 252.3 = 18.4 kcal/mol